## Computed isomers of C15H21NO2 (gas phase, 298.15 K, from a machine-learned potential, ±0.012 eV)

{"isomer": "C=C[C@@H](OC/C=C/N(C)C)c1ccc(OC)cc1", "relative_enthalpy_ev": 0.000}
{"isomer": "C=C[C@@H](OC/C=C\\N(C)C)c1ccc(OC)cc1", "relative_enthalpy_ev": 0.206}